Calculated electron affinities of radicals (gas phase, 298.15 K, from a machine-learned potential, ±1.9 kJ/mol)

radical            anion               electron affinity (kJ/mol)
N=C(O)C[CH]C(=O)O  N=C(O)C[CH-]C(=O)O  246
N=C(O)CCC([O])=O   N=C(O)CCC(=O)[O-]   420